Calculated geometry and vibrations (gas phase, Å, at the energy minimum):

**Cc1ccc(N[C@@H]2[C@@H](N[C@H]3CC[C@H]3O)CCNC[C@@H]2Cl)cc1, C17H26ClN3O**

48
Cc1ccc(N[C@@H]2[C@@H](N[C@H]3CC[C@H]3O)CCNC[C@@H]2Cl)cc1 C17H26ClN3O
Cl 0.3317 -3.2011 -2.4174
C -2.8637 1.6536 0.7892
N -2.0583 -0.4695 -0.3745
C 3.1178 0.1768 2.9033
H 0.7872 0.2415 -1.2581
C 1.1308 -1.0836 2.2965
C 0.9091 -1.5039 -2.4113
H 4.6777 -0.1052 4.3622
C -1.7930 0.5443 0.6446
H -0.8580 1.7166 -1.6636
C -1.3412 0.9625 -2.2892
H -2.3986 1.2322 -2.3604
C -1.2335 -0.3970 -1.5831
H 0.2593 -1.6533 2.5943
H 2.6889 0.1172 -0.4672
C 3.3265 0.4195 1.5513
H -1.6271 0.4252 2.8338
H -3.9759 1.2968 2.7417
N 0.4723 -1.3663 -0.0062
C -3.5649 0.7949 1.8694
C 0.2555 -0.7118 -1.2742
H 4.1837 1.0049 1.2428
C 0.6706 -0.9261 -3.8070
H -4.3297 0.1486 1.4378
H -0.2540 -1.3553 -4.2108
N 0.6095 0.5301 -3.7888
H -2.4375 2.5668 1.2012
H -2.4169 -1.7215 1.2975
H -1.4217 0.4658 -4.3763
C 1.3495 -0.8344 0.9333
H 1.0383 0.8943 -4.6258
H -0.3644 -1.7570 0.3937
H 1.4816 -1.2525 -4.4563
C -2.2434 0.0135 2.0359
H 1.9735 -1.5696 -2.1959
H 3.5166 1.1458 4.7831
H -3.4328 1.9015 -0.1054
H -0.7671 2.0659 -4.0242
H 4.7275 1.4502 3.5390
H -0.7560 0.8629 0.5724
H -3.0308 -0.4312 -0.6559
H 1.8025 -0.7923 4.2977
H -1.6219 -1.1789 -2.2420
C 2.0015 -0.5885 3.2526
C -0.7612 1.0260 -3.6978
O -2.2878 -1.3764 2.1922
C 2.4673 -0.0779 0.5732
C 4.0605 0.6958 3.9528

Vibrational wavenumbers, cm⁻¹: 22, 27, 37, 42, 66, 70, 81, 99, 118, 128, 148, 165, 193, 206, 233, 276, 302, 314, 347, 356, 371, 396, 412, 419, 439, 442, 465, 493, 524, 530, 551, 573, 595, 612, 636, 655, 685, 715, 721, 748, 774, 782, 786, 821, 842, 855, 864, 896, 902, 918, 933, 935, 943, 960, 968, 978, 1006, 1024, 1032, 1034, 1063, 1065, 1077, 1101, 1113, 1127, 1136, 1139, 1159, 1172, 1182, 1195, 1206, 1209, 1223, 1229, 1245, 1249, 1254, 1262, 1268, 1276, 1281, 1315, 1334, 1338, 1345, 1346, 1349, 1363, 1366, 1373, 1384, 1400, 1416, 1417, 1428, 1440, 1444, 1482, 1482, 1484, 1494, 1496, 1501, 1503, 1504, 1508, 1527, 1561, 1630, 1669, 2948, 2991, 3023, 3033, 3034, 3055, 3059, 3065, 3074, 3085, 3086, 3089, 3095, 3106, 3110, 3118, 3119, 3133, 3163, 3165, 3181, 3187, 3506, 3567, 3606, 3693
Zero-point energy: 1099.9 kJ/mol
Entropy at 298.15 K (vibrations below 60 cm^-1 counted as 60): 636.1 J/(mol K)
Rotational constants (GHz): 0.289, 0.205, 0.155

**N/C=C/[SiH3], C2H7NSi**

11
N/C=C/[SiH3] C2H7NSi
Si -1.4197 0.3047 -1.2112
H 2.4467 -0.3876 0.9064
H -2.4112 0.1149 -0.1304
N 1.6415 -0.2132 1.4825
H -0.4252 -0.1857 1.4853
C 0.4312 -0.1204 0.8235
H -1.6191 1.6440 -1.8054
C 0.2568 0.0992 -0.4915
H -1.6864 -0.6811 -2.2806
H 1.1429 0.1608 -1.1179
H 1.6426 -0.7356 2.3393

Vibrational wavenumbers, cm⁻¹: 142, 194, 208, 393, 428, 535, 640, 668, 812, 829, 952, 956, 988, 998, 1074, 1196, 1315, 1362, 1643, 1689, 2230, 2238, 2239, 3125, 3160, 3585, 3700
Zero-point energy: 223.1 kJ/mol
Entropy at 298.15 K (vibrations below 60 cm^-1 counted as 60): 313.9 J/(mol K)
Rotational constants (GHz): 30.750, 2.393, 2.281